Bond strengths of COc1cccc(CCc2ccccc2)c1 (calculated, gas phase, 298.15 K, ±0.6 kcal/mol)

bond  radicals formed                                     bond dissociation enthalpy (kcal/mol)
C-O   methyl radical ([CH3]) + [O]c1cccc(CCc2ccccc2)c1    65.2
C-O   methoxy radical (C[O]) + [c]1cccc(CCc2ccccc2)c1     102.4
C-C   COc1c[c]ccc1 + [CH2]Cc1ccccc1                       104.7
C-C   [CH2]c1cccc(OC)c1 + benzyl radical ([CH2]c1ccccc1)  66.9
C-C   [CH2]Cc1cccc(OC)c1 + phenyl radical ([c]1ccccc1)    104.7
C-H   [CH2]Oc1cccc(CCc2ccccc2)c1 + hydrogen atom ([H])    97.3
C-H   COc1[c]ccc(CCc2ccccc2)c1 + hydrogen atom ([H])      113.6
C-H   COc1c[c]cc(CCc2ccccc2)c1 + hydrogen atom ([H])      112.3
C-H   COc1cc[c]c(CCc2ccccc2)c1 + hydrogen atom ([H])      113.4
C-H   COc1cccc([CH]Cc2ccccc2)c1 + hydrogen atom ([H])     89.6
C-H   COc1cccc(C[CH]c2ccccc2)c1 + hydrogen atom ([H])     89.9
C-H   COc1cccc(CCc2[c]cccc2)c1 + hydrogen atom ([H])      112.3
C-H   COc1cccc(CCc2c[c]ccc2)c1 + hydrogen atom ([H])      112.4
C-H   COc1cccc(CCc2cc[c]cc2)c1 + hydrogen atom ([H])      112.8
C-H   COc1[c]c(CCc2ccccc2)ccc1 + hydrogen atom ([H])      112.4